**Conformers (computed, gas phase, atoms numbered as in the SMILES, hydrogens last, ±0.1 kcal/mol)**

CNC[C@@H]1CC[C@H](S(=O)(=O)c2ccc(C)cc2)[C@H]1N(O)CBr

conformer: shape | relative energy (kcal/mol)
- 1: C1-N2-C3-C4 179°; N2-C3-C4-C5 -64°; C6-C7-S8-O9 178°; C7-S8-C11-C12 83°; C7-C18-N19-O20 75° | 0.00
- 2: C1-N2-C3-C4 110°; N2-C3-C4-C5 -57°; C6-C7-S8-O9 -178°; C7-S8-C11-C12 81°; C7-C18-N19-O20 -51°; hydrogen bond O20-H···O9 2.25 Å | 0.17
- 3: C1-N2-C3-C4 -175°; N2-C3-C4-C5 74°; C6-C7-S8-O9 177°; C7-S8-C11-C12 80°; C7-C18-N19-O20 159° | 0.48
- 4: C1-N2-C3-C4 65°; N2-C3-C4-C5 -179°; C6-C7-S8-O9 -169°; C7-S8-C11-C12 90°; C7-C18-N19-O20 50° | 2.19
- 5: C1-N2-C3-C4 169°; N2-C3-C4-C5 60°; C6-C7-S8-O9 162°; C7-S8-C11-C12 -98°; C7-C18-N19-O20 -75°; hydrogen bond O20-H···O9 1.86 Å | 2.92

CC(=O)Nc1cccc(/C=C/CC(C)C)c1

- 1: C1-C2-N4-C5 -176°; C2-N4-C5-C6 179°; C8-C9-C10-C11 177°; C10-C11-C12-C13 119°; C11-C12-C13-C14 -64° | 0.00
- 2: C1-C2-N4-C5 -178°; C2-N4-C5-C6 177°; C8-C9-C10-C11 15°; C10-C11-C12-C13 -118°; C11-C12-C13-C14 -171° | 0.38
- 3: C1-C2-N4-C5 -177°; C2-N4-C5-C6 -5°; C8-C9-C10-C11 12°; C10-C11-C12-C13 -119°; C11-C12-C13-C14 64° | 0.42
- 4: C1-C2-N4-C5 -178°; C2-N4-C5-C6 -4°; C8-C9-C10-C11 8°; C10-C11-C12-C13 119°; C11-C12-C13-C14 173° | 0.42
- 5: C1-C2-N4-C5 -177°; C2-N4-C5-C6 -5°; C8-C9-C10-C11 162°; C10-C11-C12-C13 119°; C11-C12-C13-C14 -65° | 0.50

CC(=O)Nc1cccc(/C=C\CC(C)C)c1

- 1: C1-C2-N4-C5 179°; C2-N4-C5-C6 -1°; C8-C9-C10-C11 39°; C10-C11-C12-C13 136°; C11-C12-C13-C14 172° | 0.00
- 2: C1-C2-N4-C5 177°; C2-N4-C5-C6 5°; C8-C9-C10-C11 -43°; C10-C11-C12-C13 -130°; C11-C12-C13-C14 64° | 0.04
- 3: C1-C2-N4-C5 -178°; C2-N4-C5-C6 0°; C8-C9-C10-C11 -136°; C10-C11-C12-C13 126°; C11-C12-C13-C14 173° | 0.07
- 4: C1-C2-N4-C5 176°; C2-N4-C5-C6 1°; C8-C9-C10-C11 133°; C10-C11-C12-C13 126°; C11-C12-C13-C14 -66° | 0.30
- 5: C1-C2-N4-C5 -179°; C2-N4-C5-C6 -3°; C8-C9-C10-C11 -144°; C10-C11-C12-C13 138°; C11-C12-C13-C14 68° | 0.68

CN(C)c1cc(Cc2ccccc2)on1

- 1: C1-N2-C4-C5 35°; C5-C6-C7-C8 -1°; C6-C7-C8-C9 -91° | 0.00
- 2: C1-N2-C4-C5 -37°; C5-C6-C7-C8 93°; C6-C7-C8-C9 -125° | 0.81
- 3: C1-N2-C4-C5 32°; C5-C6-C7-C8 86°; C6-C7-C8-C9 -136° | 0.96
- 4: C1-N2-C4-C5 -172°; C5-C6-C7-C8 109°; C6-C7-C8-C9 90° | 0.97
- 5: C1-N2-C4-C5 -33°; C5-C6-C7-C8 -103°; C6-C7-C8-C9 90° | 1.02

CN(C)[C@@]1(C[C@H]2CCc3nscc3OC2)CCCSC1

- 1: C1-N2-C4-C5 63°; N2-C4-C5-C6 63°; C4-C5-C6-C7 157° | 0.00
- 2: C1-N2-C4-C5 164°; N2-C4-C5-C6 -49°; C4-C5-C6-C7 -56°; N2 on C4 equatorial; C5 on C4 axial | 1.48
- 3: C1-N2-C4-C5 -69°; N2-C4-C5-C6 -61°; C4-C5-C6-C7 90° | 2.20
- 4: C1-N2-C4-C5 171°; N2-C4-C5-C6 -40°; C4-C5-C6-C7 176° | 2.45
- 5: C1-N2-C4-C5 -97°; N2-C4-C5-C6 87°; C4-C5-C6-C7 174°; N2 on C4 equatorial; C5 on C4 axial | 2.64

CN(CC(F)(F)F)C(=O)CCC(=O)O

- 1: C1-N2-C3-C4 87°; N2-C3-C4-F5 179°; C1-N2-C8-O9 174°; N2-C8-C10-C11 169°; C8-C10-C11-C12 -66° | 0.00
- 2: C1-N2-C3-C4 -74°; N2-C3-C4-F5 -57°; C1-N2-C8-O9 178°; N2-C8-C10-C11 168°; C8-C10-C11-C12 -68° | 0.28
- 3: C1-N2-C3-C4 74°; N2-C3-C4-F5 -64°; C1-N2-C8-O9 -177°; N2-C8-C10-C11 -176°; C8-C10-C11-C12 -179° | 0.75
- 4: C1-N2-C3-C4 78°; N2-C3-C4-F5 -180°; C1-N2-C8-O9 2°; N2-C8-C10-C11 178°; C8-C10-C11-C12 -67° | 1.07
- 5: C1-N2-C3-C4 -77°; N2-C3-C4-F5 -59°; C1-N2-C8-O9 -1°; N2-C8-C10-C11 178°; C8-C10-C11-C12 -177° | 1.26